Calculated isomers of C13H11NO4 (isolated molecules, 298.15 K, ±0.3 kcal/mol)

| isomer | relative enthalpy (kcal/mol) |
| --- | --- |
| C#CCC(=O)/C=C\[C@H](O)c1ccc([N+](=O)[O-])cc1 | 0.0 |
| C#CCC(=O)/C=C/[C@H](O)c1ccc([N+](=O)[O-])cc1 | 0.5 |